**Bonds broken and formed (calculated, gas phase, 298.15 K, bond dissociation enthalpies in kJ/mol, ±2 kJ/mol)**

NCC(CCl)C(=O)O + bromine, BrBr -> NCC(Br)C(=O)O + ClCBr: ΔH 4 kJ/mol
  broken: C-C in NCC(CCl)C(=O)O 349, Br-Br in bromine, BrBr 192
  formed: C-Br in NCC(Br)C(=O)O 267, C-Br in ClCBr 270

NCC(N)CN + ammonia, N -> hydrazine, NN + NCCCN: ΔH 125 kJ/mol
  broken: N-C in NCC(N)CN 368, N-H in ammonia, N 449
  formed: N-N in hydrazine, NN 274, C-H in NCCCN 418